# Bond dissociation enthalpy by substituent (computed, isolated molecules, 298.15 K, from a machine-learned potential, ±2 kJ/mol)

| substituent | molecule | product | bond dissociation enthalpy (kJ/mol) |
| --- | --- | --- | --- |
| tert-butyl | CC(C)(C)c1cc2ccc(C(F)(F)F)cc2o1 | CC(C)(C)c1[c]c2ccc(C(F)(F)F)cc2o1 + [H] | 502.8 |
| cyclopropyl | FC(F)(F)c1ccc2cc(C3CC3)oc2c1 | FC(F)(F)c1ccc2[c]c(C3CC3)oc2c1 + [H] | 503.2 |
| ethyl | CCc1cc2ccc(C(F)(F)F)cc2o1 | CCc1[c]c2ccc(C(F)(F)F)cc2o1 + [H] | 503.6 |
| isopropyl | CC(C)c1cc2ccc(C(F)(F)F)cc2o1 | CC(C)c1[c]c2ccc(C(F)(F)F)cc2o1 + [H] | 503.6 |
| aminomethyl | NCc1cc2ccc(C(F)(F)F)cc2o1 | NCc1[c]c2ccc(C(F)(F)F)cc2o1 + [H] | 503.7 |
| methyl | Cc1cc2ccc(C(F)(F)F)cc2o1 | Cc1[c]c2ccc(C(F)(F)F)cc2o1 + [H] | 503.8 |
| vinyl | C=Cc1cc2ccc(C(F)(F)F)cc2o1 | C=Cc1[c]c2ccc(C(F)(F)F)cc2o1 + [H] | 504.3 |
| H | FC(F)(F)c1ccc2ccoc2c1 | FC(F)(F)c1ccc2[c]coc2c1 + [H] | 504.3 |
| hydroxymethyl | OCc1cc2ccc(C(F)(F)F)cc2o1 | OCc1[c]c2ccc(C(F)(F)F)cc2o1 + [H] | 504.6 |
| methylthio | CSc1cc2ccc(C(F)(F)F)cc2o1 | CSc1[c]c2ccc(C(F)(F)F)cc2o1 + [H] | 505.0 |
| dimethylamino | CN(C)c1cc2ccc(C(F)(F)F)cc2o1 | CN(C)c1[c]c2ccc(C(F)(F)F)cc2o1 + [H] | 505.5 |
| ethynyl | C#Cc1cc2ccc(C(F)(F)F)cc2o1 | C#Cc1[c]c2ccc(C(F)(F)F)cc2o1 + [H] | 506.4 |
| amino | Nc1cc2ccc(C(F)(F)F)cc2o1 | Nc1[c]c2ccc(C(F)(F)F)cc2o1 + [H] | 507.2 |
| carboxy | O=C(O)c1cc2ccc(C(F)(F)F)cc2o1 | O=C(O)c1[c]c2ccc(C(F)(F)F)cc2o1 + [H] | 507.4 |
| methoxycarbonyl | COC(=O)c1cc2ccc(C(F)(F)F)cc2o1 | COC(=O)c1[c]c2ccc(C(F)(F)F)cc2o1 + [H] | 507.4 |
| methoxy | COc1cc2ccc(C(F)(F)F)cc2o1 | COc1[c]c2ccc(C(F)(F)F)cc2o1 + [H] | 507.5 |
| formyl | O=Cc1cc2ccc(C(F)(F)F)cc2o1 | O=Cc1[c]c2ccc(C(F)(F)F)cc2o1 + [H] | 507.6 |
| acetoxy | CC(=O)Oc1cc2ccc(C(F)(F)F)cc2o1 | CC(=O)Oc1[c]c2ccc(C(F)(F)F)cc2o1 + [H] | 507.9 |
| cyano | N#Cc1cc2ccc(C(F)(F)F)cc2o1 | N#Cc1[c]c2ccc(C(F)(F)F)cc2o1 + [H] | 508.4 |
| bromo | FC(F)(F)c1ccc2cc(Br)oc2c1 | FC(F)(F)c1ccc2[c]c(Br)oc2c1 + [H] | 508.7 |
| acetyl | CC(=O)c1cc2ccc(C(F)(F)F)cc2o1 | CC(=O)c1[c]c2ccc(C(F)(F)F)cc2o1 + [H] | 508.8 |
| trifluoromethyl | FC(F)(F)c1ccc2cc(C(F)(F)F)oc2c1 | FC(F)(F)c1ccc2[c]c(C(F)(F)F)oc2c1 + [H] | 508.9 |
| chloro | FC(F)(F)c1ccc2cc(Cl)oc2c1 | FC(F)(F)c1ccc2[c]c(Cl)oc2c1 + [H] | 509.3 |
| carbamoyl | NC(=O)c1cc2ccc(C(F)(F)F)cc2o1 | NC(=O)c1[c]c2ccc(C(F)(F)F)cc2o1 + [H] | 510.1 |
| acetamido | CC(=O)Nc1cc2ccc(C(F)(F)F)cc2o1 | CC(=O)Nc1[c]c2ccc(C(F)(F)F)cc2o1 + [H] | 510.2 |
| hydroxy | Oc1cc2ccc(C(F)(F)F)cc2o1 | Oc1[c]c2ccc(C(F)(F)F)cc2o1 + [H] | 511.3 |
| methylsulfonyl | CS(=O)(=O)c1cc2ccc(C(F)(F)F)cc2o1 | CS(=O)(=O)c1[c]c2ccc(C(F)(F)F)cc2o1 + [H] | 511.3 |
| fluoro | Fc1cc2ccc(C(F)(F)F)cc2o1 | Fc1[c]c2ccc(C(F)(F)F)cc2o1 + [H] | 512.3 |
| nitro | O=[N+]([O-])c1cc2ccc(C(F)(F)F)cc2o1 | O=[N+]([O-])c1[c]c2ccc(C(F)(F)F)cc2o1 + [H] | 512.6 |

| substituent | molecule | product | bond dissociation enthalpy (kJ/mol) |
| --- | --- | --- | --- |
| 4-(trifluoromethyl)phenyl | CCc1ccc(-c2ccc(C(F)(F)F)cc2)s1 | CCc1c[c]c(-c2ccc(C(F)(F)F)cc2)s1 + [H] | 480.2 |
| 4-nitrophenyl | CCc1ccc(-c2ccc([N+](=O)[O-])cc2)s1 | CCc1c[c]c(-c2ccc([N+](=O)[O-])cc2)s1 + [H] | 480.4 |
| acetyl | CCc1ccc(C(C)=O)s1 | CCc1c[c]c(C(C)=O)s1 + [H] | 481.0 |
| allyl | C=CCc1ccc(CC)s1 | C=CCc1[c]cc(CC)s1 + [H] | 481.5 |
| benzyl | CCc1ccc(Cc2ccccc2)s1 | CCc1c[c]c(Cc2ccccc2)s1 + [H] | 481.5 |
| H | 2-ethylthiophene, CCc1cccs1 | CCc1c[c]cs1 + [H] | 482.1 |
| vinyl | C=Cc1ccc(CC)s1 | C=Cc1[c]cc(CC)s1 + [H] | 482.8 |
| methylthio | CCc1ccc(SC)s1 | CCc1c[c]c(SC)s1 + [H] | 484.6 |
| acetamido | CCc1ccc(NC(C)=O)s1 | CCc1c[c]c(NC(C)=O)s1 + [H] | 484.8 |
| 2-furyl | CCc1ccc(-c2ccco2)s1 | CCc1c[c]c(-c2ccco2)s1 + [H] | 484.9 |
| ethynyl | C#Cc1ccc(CC)s1 | C#Cc1[c]cc(CC)s1 + [H] | 486.5 |
| methoxycarbonyl | CCc1ccc(C(=O)OC)s1 | CCc1c[c]c(C(=O)OC)s1 + [H] | 487.6 |
| trifluoromethyl | CCc1ccc(C(F)(F)F)s1 | CCc1c[c]c(C(F)(F)F)s1 + [H] | 488.5 |
| cyano | CCc1ccc(C#N)s1 | CCc1c[c]c(C#N)s1 + [H] | 488.9 |